Computed forces (±0.009 eV/Å), one bond to hydrogen stretched or pressed. Atoms in the order of the SMILES, hydrogens last

| molecule | bond | relaxed length (Å) | length (Å) | force on H, away from its neighbour (eV/Å) | energy above the relaxed shape (eV) |
| --- | --- | --- | --- | --- | --- |
| CP(C)N[C@@H](Cc1ccccc1)C(=O)O | C5–H23 | 1.093 | 0.962 | 6.210 | 0.354 |
| C#CCCN(C)/C=C\C(C)=O | C3–H14 | 1.091 | 1.200 | -2.626 | 0.160 |
| CN(C)C(=O)/C=C/[C@@H](O)C(=O)O | C1–H13 | 1.084 | 1.193 | -2.769 | 0.167 |
| C=C/C=C\[C@@H]1C[C@H]1SC | C4–H14 | 1.085 | 1.410 | -4.607 | 1.012 |
| CC(=O)OCC(F)F | C1–H10 | 1.084 | 1.192 | -2.771 | 0.167 |
| O=C(C[C@@H]1CO1)/N=C/[C@@H]1CO1 | C5–H15 | 1.084 | 1.193 | -2.720 | 0.165 |
| CC(=O)CCC(=O)[C@@H](O)C(F)(F)F | C8–H21 | 1.094 | 1.006 | 3.661 | 0.147 |